Calculated bond dissociation enthalpies of CCc1cccc2ccc(C(F)(F)F)cc12 (isolated molecules, 298.15 K, ±0.6 kcal/mol)

{"bond": "C-F", "radicals_formed": "CCc1cccc2ccc([C](F)F)cc12 + fluorine atom ([F])", "bond_dissociation_enthalpy_kcal_per_mol": 118.5}
{"bond": "C-H", "radicals_formed": "CCc1cccc2c[c]c(C(F)(F)F)cc12 + hydrogen atom ([H])", "bond_dissociation_enthalpy_kcal_per_mol": 114.3}
{"bond": "C-H", "radicals_formed": "CCc1cc[c]c2ccc(C(F)(F)F)cc12 + hydrogen atom ([H])", "bond_dissociation_enthalpy_kcal_per_mol": 113.5}
{"bond": "C-H", "radicals_formed": "CCc1cccc2[c]cc(C(F)(F)F)cc12 + hydrogen atom ([H])", "bond_dissociation_enthalpy_kcal_per_mol": 113.5}
{"bond": "C-H", "radicals_formed": "CCc1cccc2ccc(C(F)(F)F)[c]c12 + hydrogen atom ([H])", "bond_dissociation_enthalpy_kcal_per_mol": 113.2}
{"bond": "C-H", "radicals_formed": "CCc1c[c]cc2ccc(C(F)(F)F)cc12 + hydrogen atom ([H])", "bond_dissociation_enthalpy_kcal_per_mol": 112.7}
{"bond": "C-H", "radicals_formed": "CCc1[c]ccc2ccc(C(F)(F)F)cc12 + hydrogen atom ([H])", "bond_dissociation_enthalpy_kcal_per_mol": 112.6}
{"bond": "C-C", "radicals_formed": "CCc1cccc2cc[c]cc12 + F[C](F)F", "bond_dissociation_enthalpy_kcal_per_mol": 111.1}
{"bond": "C-C", "radicals_formed": "ethyl radical ([CH2]C) + FC(F)(F)c1ccc2ccc[c]c2c1", "bond_dissociation_enthalpy_kcal_per_mol": 102.6}
{"bond": "C-H", "radicals_formed": "[CH2]Cc1cccc2ccc(C(F)(F)F)cc12 + hydrogen atom ([H])", "bond_dissociation_enthalpy_kcal_per_mol": 101.4}
{"bond": "C-H", "radicals_formed": "C[CH]c1cccc2ccc(C(F)(F)F)cc12 + hydrogen atom ([H])", "bond_dissociation_enthalpy_kcal_per_mol": 86.7}
{"bond": "C-C", "radicals_formed": "methyl radical ([CH3]) + [CH2]c1cccc2ccc(C(F)(F)F)cc12", "bond_dissociation_enthalpy_kcal_per_mol": 76.5}